Bond lengths and angles, computed (isolated molecules, atoms numbered as in the SMILES, hydrogens last)

O/N=C\[C@H](O/C(=C/F)c1csc(CCc2cnsc2)c1)C(F)F

| bond | length (Å) |
| --- | --- |
| O1-N2 | 1.385 |
| N2=C3 | 1.277 |
| C3-C4 | 1.504 |
| C4-O5 | 1.427 |
| O5-C6 | 1.385 |
| C6=C7 | 1.334 |
| C7-F8 | 1.341 |
| C6-C9 | 1.461 |
| C9:C10 | 1.371 |
| C10:S11 | 1.708 |
| S11:C12 | 1.724 |
| C12-C13 | 1.496 |
| C13-C14 | 1.541 |
| C14-C15 | 1.498 |
| C15:C16 | 1.420 |
| C16:N17 | 1.320 |
| N17:S18 | 1.646 |
| S18:C19 | 1.697 |
| C12:C20 | 1.365 |
| C4-C21 | 1.512 |
| C21-F22 | 1.356 |
| C21-F23 | 1.352 |
| C20:C9 | 1.431 |
| C19:C15 | 1.372 |
| O1-H24 | 0.975 |
| C3-H25 | 1.082 |
| C4-H26 | 1.089 |
| C7-H27 | 1.079 |
| C10-H28 | 1.077 |
| C13-H29 | 1.091 |
| C13-H30 | 1.091 |
| C14-H31 | 1.091 |
| C14-H32 | 1.090 |
| C16-H33 | 1.083 |
| C19-H34 | 1.078 |
| C20-H35 | 1.079 |
| C21-H36 | 1.090 |

| angle | value (degrees) |
| --- | --- |
| O1-N2-C3 | 112.9 |
| N2-C3-C4 | 126.1 |
| C3-C4-O5 | 111.2 |
| C3-C4-C21 | 110.5 |
| O5-C4-C21 | 106.8 |
| C4-O5-C6 | 113.7 |
| O5-C6-C7 | 116.0 |
| O5-C6-C9 | 116.8 |
| C7-C6-C9 | 127.1 |
| C6-C7-F8 | 121.9 |
| C6-C9-C10 | 122.1 |
| C6-C9-C20 | 126.1 |
| C10-C9-C20 | 111.8 |
| C9-C10-S11 | 111.8 |

COC(=O)c1cnnc([P@](CSCO)[C@H](NO)N(C)C)c1

| bond | length (Å) |
| --- | --- |
| C1-O2 | 1.435 |
| O2-C3 | 1.336 |
| C3=O4 | 1.205 |
| C3-C5 | 1.490 |
| C5:C6 | 1.396 |
| C6:N7 | 1.329 |
| N7:N8 | 1.335 |
| N8:C9 | 1.336 |
| C9-P10 | 1.842 |
| P10-C11 | 1.845 |
| C11-S12 | 1.818 |
| S12-C13 | 1.808 |
| C13-O14 | 1.398 |
| P10-C15 | 1.881 |
| C15-N16 | 1.457 |
| N16-O17 | 1.438 |
| C15-N18 | 1.452 |
| N18-C19 | 1.466 |
| N18-C20 | 1.458 |
| C9:C21 | 1.398 |
| C21:C5 | 1.378 |
| C1-H22 | 1.083 |
| C1-H23 | 1.086 |
| C1-H24 | 1.086 |
| C6-H25 | 1.081 |
| C11-H26 | 1.089 |
| C11-H27 | 1.089 |
| C13-H28 | 1.089 |
| C13-H29 | 1.093 |
| O14-H30 | 0.978 |
| C15-H31 | 1.090 |
| N16-H32 | 1.015 |
| O17-H33 | 0.960 |
| C19-H34 | 1.088 |
| C19-H35 | 1.090 |
| C19-H36 | 1.092 |
| C20-H37 | 1.097 |
| C20-H38 | 1.089 |
| C20-H39 | 1.088 |
| C21-H40 | 1.080 |

| angle | value (degrees) |
| --- | --- |
| C1-O2-C3 | 114.3 |
| O2-C3-O4 | 124.3 |
| O2-C3-C5 | 112.0 |
| O4-C3-C5 | 123.7 |
| C3-C5-C6 | 118.9 |
| C3-C5-C21 | 123.8 |
| C6-C5-C21 | 117.3 |
| C5-C6-N7 | 123.5 |
| C6-N7-N8 | 119.1 |
| N7-N8-C9 | 120.4 |
| N8-C9-P10 | 117.2 |
| N8-C9-C21 | 122.5 |
| P10-C9-C21 | 120.3 |
| C9-P10-C11 | 98.8 |

CN[C@H]1CCC[C@H]2CCC[C@@H]3CCCCC[C@@]321

| bond | length (Å) |
| --- | --- |
| C1-N2 | 1.455 |
| N2-C3 | 1.467 |
| C3-C4 | 1.528 |
| C4-C5 | 1.519 |
| C5-C6 | 1.518 |
| C6-C7 | 1.533 |
| C7-C8 | 1.533 |
| C8-C9 | 1.524 |
| C9-C10 | 1.523 |
| C10-C11 | 1.537 |
| C11-C12 | 1.540 |
| C12-C13 | 1.542 |
| C13-C14 | 1.525 |
| C14-C15 | 1.525 |
| C15-C16 | 1.528 |
| C16-C17 | 1.546 |
| C17-C3 | 1.553 |
| C17-C7 | 1.570 |
| C17-C11 | 1.550 |
| C1-H18 | 1.089 |
| C1-H19 | 1.098 |
| C1-H20 | 1.091 |
| N2-H21 | 1.012 |
| C3-H22 | 1.098 |
| C4-H23 | 1.095 |
| C4-H24 | 1.093 |
| C5-H25 | 1.091 |
| C5-H26 | 1.094 |
| C6-H27 | 1.093 |
| C6-H28 | 1.092 |
| C7-H29 | 1.098 |
| C8-H30 | 1.090 |
| C8-H31 | 1.093 |
| C9-H32 | 1.093 |
| C9-H33 | 1.091 |
| C10-H34 | 1.090 |
| C10-H35 | 1.092 |
| C11-H36 | 1.096 |
| C12-H37 | 1.093 |
| C12-H38 | 1.092 |
| C13-H39 | 1.092 |
| C13-H40 | 1.090 |
| C14-H41 | 1.093 |
| C14-H42 | 1.092 |
| C15-H43 | 1.094 |
| C15-H44 | 1.088 |
| C16-H45 | 1.096 |
| C16-H46 | 1.090 |

| angle | value (degrees) |
| --- | --- |
| C1-N2-C3 | 112.5 |
| N2-C3-C4 | 110.9 |
| N2-C3-C17 | 114.6 |
| C4-C3-C17 | 113.7 |
| C3-C4-C5 | 111.5 |
| C4-C5-C6 | 109.6 |
| C5-C6-C7 | 112.4 |
| C6-C7-C8 | 109.3 |
| C6-C7-C17 | 114.1 |
| C8-C7-C17 | 112.9 |
| C7-C8-C9 | 112.1 |
| C8-C9-C10 | 111.1 |
| C9-C10-C11 | 111.8 |
| C10-C11-C12 | 111.3 |